Conformers, computed (gas phase, atoms numbered as in the SMILES, hydrogens last, ±0.4 kJ/mol)

CC(=O)NCN=C=N:

| conformer | shape | energy above the lowest (kJ/mol) |
| --- | --- | --- |
| 1 | C1-C2-N4-C5 -171°; C2-N4-C5-N6 71°; N4-C5-N6-C7 -99° | 0.0 |
| 2 | C1-C2-N4-C5 -178°; C2-N4-C5-N6 178°; N4-C5-N6-C7 176° | 9.7 |
| 3 | C1-C2-N4-C5 16°; C2-N4-C5-N6 74°; N4-C5-N6-C7 -173° | 15.1 |

CS(=O)(=O)CNC(=O)c1cccc(C=O)c1:

| conformer | shape | energy above the lowest (kJ/mol) |
| --- | --- | --- |
| 1 | C1-S2-C5-N6 70°; S2-C5-N6-C7 -96°; C5-N6-C7-O8 -4°; N6-C7-C9-C10 -162°; C12-C13-C14-O15 -180° | 0.0 |
| 2 | C1-S2-C5-N6 -70°; S2-C5-N6-C7 97°; C5-N6-C7-O8 5°; N6-C7-C9-C10 -19°; C12-C13-C14-O15 1° | 1.0 |
| 3 | C1-S2-C5-N6 69°; S2-C5-N6-C7 -97°; C5-N6-C7-O8 -6°; N6-C7-C9-C10 -24°; C12-C13-C14-O15 1° | 1.2 |
| 4 | C1-S2-C5-N6 71°; S2-C5-N6-C7 -97°; C5-N6-C7-O8 -7°; N6-C7-C9-C10 -29°; C12-C13-C14-O15 180° | 4.2 |